Enthalpies of isomers, calculated (isolated molecules, 298.15 K)

**C8H14N2O2 (±0.2 kcal/mol)**

{"isomer": "CN(C)[C@H]1CC[C@H](C(N)=O)C1=O", "enthalpy_above_the_lowest_of_these_kcal_per_mol": 0.1}
{"isomer": "CN(C)[C@H]1CC[C@@H](C(N)=O)C1=O", "enthalpy_above_the_lowest_of_these_kcal_per_mol": 0.0}

**C8H19NOSi (±0.2 kcal/mol)**

{"isomer": "CO[C@H]1CNC[C@H]1[Si](C)(C)C", "enthalpy_above_the_lowest_of_these_kcal_per_mol": 0.0}
{"isomer": "CO[C@H]1CNC[C@@H]1[Si](C)(C)C", "enthalpy_above_the_lowest_of_these_kcal_per_mol": 0.4}

**C13H20N4S2 (±0.8 kcal/mol)**

{"isomer": "NCc1ncc(CCC[C@@]23SCC[C@@H]2CCS3)nn1", "enthalpy_above_the_lowest_of_these_kcal_per_mol": 0.0}
{"isomer": "C=Cc1cnc(S)c(N(C)CNC[C@H]2CCSC2)n1", "enthalpy_above_the_lowest_of_these_kcal_per_mol": 4.8}

**C7H10N2O3 (±0.5 kcal/mol)**

{"isomer": "CC(=O)N/C=C\\C=N\\OC(C)=O", "enthalpy_above_the_lowest_of_these_kcal_per_mol": 56.1}
{"isomer": "C#CCCN(C)C(=O)C[N+](=O)[O-]", "enthalpy_above_the_lowest_of_these_kcal_per_mol": 134.5}
{"isomer": "CC(=O)N1C[C@H](C(N)=O)CC1=O", "enthalpy_above_the_lowest_of_these_kcal_per_mol": 0.0}

**C3H9N2P (±0.16 kcal/mol)**

{"isomer": "CP(C)/C=N\\N", "enthalpy_above_the_lowest_of_these_kcal_per_mol": 0.0}
{"isomer": "CP(C)/C=N/N", "enthalpy_above_the_lowest_of_these_kcal_per_mol": 0.4}

**C11H12 (±0.2 kcal/mol)**

{"isomer": "C=C/C=C/Cc1ccccc1", "enthalpy_above_the_lowest_of_these_kcal_per_mol": 0.0}
{"isomer": "C=C/C=C\\Cc1ccccc1", "enthalpy_above_the_lowest_of_these_kcal_per_mol": 1.3}

**C19H29N (±0.3 kcal/mol)**

{"isomer": "C[C@H](c1ccc2c(c1)CCCCC2)[C@@H]1CCCCNC1", "enthalpy_above_the_lowest_of_these_kcal_per_mol": 0.0}
{"isomer": "C[C@H](c1ccc2c(c1)CCCCC2)[C@H]1CCCCNC1", "enthalpy_above_the_lowest_of_these_kcal_per_mol": 3.4}

**C11H15BrN2O2 (±0.7 kcal/mol)**

{"isomer": "CCOc1ncnc2c1[C@H](Br)[C@@H](OC)CC2", "enthalpy_above_the_lowest_of_these_kcal_per_mol": 0.0}
{"isomer": "CC(=O)c1cc(C[C@H](O)N(C)C)cc(Br)n1", "enthalpy_above_the_lowest_of_these_kcal_per_mol": 6.1}